**Conformers, calculated (gas phase, atoms numbered as in the SMILES, hydrogens last, ±0.1 kcal/mol)**

**CC(=O)C/C=C/C=C/C(=O)O**

conformer  shape                                                                                            relative energy (kcal/mol)
1          C1-C2-C4-C5 -169°; C2-C4-C5-C6 128°; C5-C6-C7-C8 179°; C7-C8-C9-O10 -2°; C8-C9-O11-H21 -180°     0.00
2          C1-C2-C4-C5 84°; C2-C4-C5-C6 -115°; C5-C6-C7-C8 179°; C7-C8-C9-O10 0°; C8-C9-O11-H21 180°        0.13
3          C1-C2-C4-C5 169°; C2-C4-C5-C6 -128°; C5-C6-C7-C8 -179°; C7-C8-C9-O10 -178°; C8-C9-O11-H21 -180°  0.22
4          C1-C2-C4-C5 85°; C2-C4-C5-C6 -115°; C5-C6-C7-C8 180°; C7-C8-C9-O10 179°; C8-C9-O11-H21 180°      0.41
5          C1-C2-C4-C5 -71°; C2-C4-C5-C6 -108°; C5-C6-C7-C8 -180°; C7-C8-C9-O10 0°; C8-C9-O11-H21 180°      0.66

**CC(=O)C/C=C/C=C\C(=O)O**

conformer  shape                                                                                          relative energy (kcal/mol)
1          C1-C2-C4-C5 -164°; C2-C4-C5-C6 130°; C5-C6-C7-C8 180°; C7-C8-C9-O10 1°; C8-C9-O11-H21 180°     0.00
2          C1-C2-C4-C5 88°; C2-C4-C5-C6 -113°; C5-C6-C7-C8 -180°; C7-C8-C9-O10 3°; C8-C9-O11-H21 180°     0.08
3          C1-C2-C4-C5 43°; C2-C4-C5-C6 111°; C5-C6-C7-C8 179°; C7-C8-C9-O10 3°; C8-C9-O11-H21 -180°      1.13
4          C1-C2-C4-C5 -77°; C2-C4-C5-C6 -9°; C5-C6-C7-C8 -176°; C7-C8-C9-O10 3°; C8-C9-O11-H21 180°      1.57
5          C1-C2-C4-C5 167°; C2-C4-C5-C6 -129°; C5-C6-C7-C8 180°; C7-C8-C9-O10 179°; C8-C9-O11-H21 -180°  1.60

**CC(=O)C/C=C/C=C\C(C)(C)C**

conformer  shape                                                                      relative energy (kcal/mol)
1          C1-C2-C4-C5 -83°; C2-C4-C5-C6 111°; C5-C6-C7-C8 178°; C7-C8-C9-C10 -178°   0.00
2          C1-C2-C4-C5 86°; C2-C4-C5-C6 -113°; C5-C6-C7-C8 179°; C7-C8-C9-C10 62°     0.01
3          C1-C2-C4-C5 -165°; C2-C4-C5-C6 128°; C5-C6-C7-C8 179°; C7-C8-C9-C10 -179°  0.27
4          C1-C2-C4-C5 -79°; C2-C4-C5-C6 115°; C5-C6-C7-C8 -179°; C7-C8-C9-C10 3°     0.42
5          C1-C2-C4-C5 51°; C2-C4-C5-C6 109°; C5-C6-C7-C8 179°; C7-C8-C9-C10 62°      0.53

**CC(=O)C/C=C\C=C\C(C)(C)C**

conformer  shape                                                                      relative energy (kcal/mol)
1          C1-C2-C4-C5 -82°; C2-C4-C5-C6 103°; C5-C6-C7-C8 -179°; C7-C8-C9-C10 -122°  0.00
2          C1-C2-C4-C5 -68°; C2-C4-C5-C6 -73°; C5-C6-C7-C8 178°; C7-C8-C9-C10 -2°     0.07
3          C1-C2-C4-C5 -170°; C2-C4-C5-C6 144°; C5-C6-C7-C8 180°; C7-C8-C9-C10 -121°  0.70
4          C1-C2-C4-C5 168°; C2-C4-C5-C6 -141°; C5-C6-C7-C8 178°; C7-C8-C9-C10 -122°  0.72
5          C1-C2-C4-C5 57°; C2-C4-C5-C6 100°; C5-C6-C7-C8 -39°; C7-C8-C9-C10 122°     2.28